Reaction energies (computed, gas phase, 298.15 K, ±3 kJ/mol)

reaction,heat of reaction (kJ/mol),ΔG (kJ/mol)
C[Si](C)(C)C(Cl)C#CF + Cl = C[Si](C)(C)CC#CF + ClCl,106.7,104.4
C[Si](C)(C)CC=CF = C[Si](C)(C)CC#CF + [H][H],239.2,200.4
CC#CF + C[Si](C)(C)C = C[Si](C)(C)CC#CF + C,-8.6,-9.4
C[Si](C)(CCl)CC#CF + Cl = C[Si](C)(C)CC#CF + ClCl,106.8,103.9
CC(C)(C)C1(Cl)COC1=O + Cl = CC(C)(C)C1COC1=O + ClCl,112.7,109.2
CC + CC(C)C1COC1=O = CC(C)(C)C1COC1=O + C,-21.5,-15.4
CC(C)C + CC1COC1=O = CC(C)(C)C1COC1=O + C,-23.7,-14.8
CC(C)(CCl)C1COC1=O + Cl = CC(C)(C)C1COC1=O + ClCl,118.8,116.3
CC1CC2CCCC1C2Cl + Cl = CC1CC2CCCC1C2 + ClCl,132.7,129.9
CC1CC2CCCC1(Cl)C2 + Cl = CC1CC2CCCC1C2 + ClCl,140.6,137.3
NCC(O)C(O)(Cl)CCl + Cl = NCC(O)C(O)CCl + ClCl,136.5,131.7
NC=CC(O)CCl + O = NCC(O)C(O)CCl,-37.9,10.3
C=C(O)C(O)CN + Cl = NCC(O)C(O)CCl,-43.7,-0.6
CC(O)C(O)CN + CCl = NCC(O)C(O)CCl + C,-17.8,-14.0
COC(Br)C(Br)C(=O)CCO = COC=CC(=O)CCO + BrBr,85.6,38.5
COCC(Cl)C(=O)CCO = COC=CC(=O)CCO + Cl,17.2,-26.6
COC=CC(O)CCO = COC=CC(=O)CCO + [H][H],34.8,1.2
C=COC + CC(=O)CCO = COC=CC(=O)CCO + C,-29.7,-19.2
Cn1ncc([N+](=O)[O-])c1NO + O = Cn1nccc1NO + O[N+](=O)[O-],130.2,122.4
Cn1nc(Cl)cc1NO + Cl = Cn1nccc1NO + ClCl,116.2,114.1
Cn1nc([N+](=O)[O-])cc1NO + O = Cn1nccc1NO + O[N+](=O)[O-],114.3,108.7
Cn1ncc(Cl)c1NO + Cl = Cn1nccc1NO + ClCl,112.0,110.3
ClCSC1CCCNC1 + Cl = CSC1CCCNC1 + ClCl,115.6,112.2
CS(=O)C1CCCNC1 + O = CSC1CCCNC1 + OO,217.1,210.2
CSC1CNCC(Cl)C1 + Cl = CSC1CCCNC1 + ClCl,132.1,129.7
C#COC(F)(F)F + CC = CC#COC(F)(F)F + C,-29.3,-30.3
CC=COC(F)(F)F = CC#COC(F)(F)F + [H][H],227.1,186.9
FC(F)(F)OC#CCCl + Cl = CC#COC(F)(F)F + ClCl,98.4,94.2
OC(Cl)SCCl + Cl = OCSCCl + ClCl,125.0,122.6
O=S(CO)CCl + O = OCSCCl + OO,211.6,204.1
O=CSCCl + [H][H] = OCSCCl,-55.7,-20.1
OCSC(Cl)Cl + Cl = OCSCCl + ClCl,100.0,97.5
C=[N+]=[N-] + CC1CC(N)CO1 = [N-]=[N+]=CC1CC(N)CO1 + C,-11.1,-7.5
NC1COC(CO)C1 + N#N = [N-]=[N+]=CC1CC(N)CO1 + O,251.7,242.1
[N-]=[N+]=CC1(Cl)CC(N)CO1 + Cl = [N-]=[N+]=CC1CC(N)CO1 + ClCl,140.8,135.5
[N-]=[N+]=CC1CC(N)(Cl)CO1 + Cl = [N-]=[N+]=CC1CC(N)CO1 + ClCl,146.7,142.6
COC1CCC(Cl)C(N)N1 + Cl = COC1CCCC(N)N1 + ClCl,131.7,127.3
COC1CCCC(N)(Cl)N1 + Cl = COC1CCCC(N)N1 + ClCl,147.7,144.8
CCPCO + COC=O = COC(=O)CPCO + C,-51.1,-39.1
CO + O=C(O)CPCO = COC(=O)CPCO + O,-22.8,-17.4
COC(=O)CPC=O + [H][H] = COC(=O)CPCO,-84.4,-45.9
O=C(CPCO)OCCl + Cl = COC(=O)CPCO + ClCl,110.0,107.6